Conformers of CC(C)(C)C[C@H](C(=O)O)c1ccc(Cl)cc1 (calculated, gas phase, atoms numbered as in the SMILES, hydrogens last, ±0.1 kcal/mol)

conformer,shape,relative energy (kcal/mol)
1,C1-C2-C5-C6 54°; C2-C5-C6-C7 -81°; C5-C6-C7-O8 -37°; C6-C7-O9-H29 176°; C5-C6-C10-C11 -118°,0.00
2,C1-C2-C5-C6 170°; C2-C5-C6-C7 -170°; C5-C6-C7-O8 -31°; C6-C7-O9-H29 176°; C5-C6-C10-C11 -123°,0.93
3,C1-C2-C5-C6 58°; C2-C5-C6-C7 -76°; C5-C6-C7-O8 136°; C6-C7-O9-H29 -177°; C5-C6-C10-C11 51°,1.32
4,C1-C2-C5-C6 57°; C2-C5-C6-C7 -162°; C5-C6-C7-O8 129°; C6-C7-O9-H29 -178°; C5-C6-C10-C11 -131°,1.81
5,C1-C2-C5-C6 76°; C2-C5-C6-C7 73°; C5-C6-C7-O8 -135°; C6-C7-O9-H29 177°; C5-C6-C10-C11 -72°,4.66